Calculated electron affinities of radicals (gas phase, 298.15 K, from a machine-learned potential, ±0.5 kcal/mol)

radical	anion	electron affinity (kcal/mol)
[C]#CN1CC1	[C-]#CN1CC1	57.8
[CH2]S(=O)(=O)C=C=C	C=C=CS([CH2-])(=O)=O	54.8
CS[C]1CC(c2ccccc2)OC1=O	CS[C-]1CC(c2ccccc2)OC1=O	44.9
[C]#CC1CCC(CC#N)C1=O	[C-]#CC1CCC(CC#N)C1=O	84.6
C#C[C]1CCC(CC#N)C1=O	C#C[C-]1CCC(CC#N)C1=O	57.3
C#CC1CC[C](CC#N)C1=O	C#CC1CC[C-](CC#N)C1=O	55.9
C#CC1CCC([CH]C#N)C1=O	C#CC1CCC([CH-]C#N)C1=O	46.0